# Torsional profiles, calculated (isolated molecules, the rest relaxed at each angle, atoms numbered as in the SMILES, hydrogens last, from a machine-learned potential, ±0.1 kcal/mol)

## C=C/C(C)=C/N

{"c1_c2_c3_c4_angle_degrees": 0, "energy_kcal_per_mol": 0.0}
{"c1_c2_c3_c4_angle_degrees": 15, "energy_kcal_per_mol": 0.5}
{"c1_c2_c3_c4_angle_degrees": 30, "energy_kcal_per_mol": 2.1}
{"c1_c2_c3_c4_angle_degrees": 45, "energy_kcal_per_mol": 4.5}
{"c1_c2_c3_c4_angle_degrees": 60, "energy_kcal_per_mol": 6.6}
{"c1_c2_c3_c4_angle_degrees": 75, "energy_kcal_per_mol": 7.6}
{"c1_c2_c3_c4_angle_degrees": 90, "energy_kcal_per_mol": 7.0}
{"c1_c2_c3_c4_angle_degrees": 105, "energy_kcal_per_mol": 5.6}
{"c1_c2_c3_c4_angle_degrees": 120, "energy_kcal_per_mol": 4.3}
{"c1_c2_c3_c4_angle_degrees": 135, "energy_kcal_per_mol": 3.4}
{"c1_c2_c3_c4_angle_degrees": 150, "energy_kcal_per_mol": 3.4}
{"c1_c2_c3_c4_angle_degrees": 165, "energy_kcal_per_mol": 3.9}
{"c1_c2_c3_c4_angle_degrees": 180, "energy_kcal_per_mol": 4.7}
{"c1_c2_c3_c4_angle_degrees": 195, "energy_kcal_per_mol": 3.9}
{"c1_c2_c3_c4_angle_degrees": 210, "energy_kcal_per_mol": 3.4}
{"c1_c2_c3_c4_angle_degrees": 225, "energy_kcal_per_mol": 3.4}
{"c1_c2_c3_c4_angle_degrees": 240, "energy_kcal_per_mol": 4.3}
{"c1_c2_c3_c4_angle_degrees": 255, "energy_kcal_per_mol": 5.6}
{"c1_c2_c3_c4_angle_degrees": 270, "energy_kcal_per_mol": 7.0}
{"c1_c2_c3_c4_angle_degrees": 285, "energy_kcal_per_mol": 7.6}
{"c1_c2_c3_c4_angle_degrees": 300, "energy_kcal_per_mol": 6.6}
{"c1_c2_c3_c4_angle_degrees": 315, "energy_kcal_per_mol": 4.5}
{"c1_c2_c3_c4_angle_degrees": 330, "energy_kcal_per_mol": 2.1}
{"c1_c2_c3_c4_angle_degrees": 345, "energy_kcal_per_mol": 0.5}

## NCc1ccon1

{"n1_c2_c3_c4_angle_degrees": 0, "energy_kcal_per_mol": 1.6}
{"n1_c2_c3_c4_angle_degrees": 15, "energy_kcal_per_mol": 1.4}
{"n1_c2_c3_c4_angle_degrees": 30, "energy_kcal_per_mol": 1.1}
{"n1_c2_c3_c4_angle_degrees": 45, "energy_kcal_per_mol": 0.6}
{"n1_c2_c3_c4_angle_degrees": 60, "energy_kcal_per_mol": 0.3}
{"n1_c2_c3_c4_angle_degrees": 75, "energy_kcal_per_mol": 0.3}
{"n1_c2_c3_c4_angle_degrees": 90, "energy_kcal_per_mol": 0.5}
{"n1_c2_c3_c4_angle_degrees": 105, "energy_kcal_per_mol": 0.8}
{"n1_c2_c3_c4_angle_degrees": 120, "energy_kcal_per_mol": 1.0}
{"n1_c2_c3_c4_angle_degrees": 135, "energy_kcal_per_mol": 0.8}
{"n1_c2_c3_c4_angle_degrees": 150, "energy_kcal_per_mol": 0.5}
{"n1_c2_c3_c4_angle_degrees": 165, "energy_kcal_per_mol": 0.2}
{"n1_c2_c3_c4_angle_degrees": 180, "energy_kcal_per_mol": 0.0}
{"n1_c2_c3_c4_angle_degrees": 195, "energy_kcal_per_mol": 0.2}
{"n1_c2_c3_c4_angle_degrees": 210, "energy_kcal_per_mol": 0.5}
{"n1_c2_c3_c4_angle_degrees": 225, "energy_kcal_per_mol": 0.8}
{"n1_c2_c3_c4_angle_degrees": 240, "energy_kcal_per_mol": 1.0}
{"n1_c2_c3_c4_angle_degrees": 255, "energy_kcal_per_mol": 0.8}
{"n1_c2_c3_c4_angle_degrees": 270, "energy_kcal_per_mol": 0.5}
{"n1_c2_c3_c4_angle_degrees": 285, "energy_kcal_per_mol": 0.3}
{"n1_c2_c3_c4_angle_degrees": 300, "energy_kcal_per_mol": 0.3}
{"n1_c2_c3_c4_angle_degrees": 315, "energy_kcal_per_mol": 0.6}
{"n1_c2_c3_c4_angle_degrees": 330, "energy_kcal_per_mol": 1.1}
{"n1_c2_c3_c4_angle_degrees": 345, "energy_kcal_per_mol": 1.4}

## C#CCc1cc(=O)c2ccccc2o1

{"c2_c3_c4_c5_angle_degrees": 0, "energy_kcal_per_mol": 0.0}
{"c2_c3_c4_c5_angle_degrees": 15, "energy_kcal_per_mol": 0.2}
{"c2_c3_c4_c5_angle_degrees": 30, "energy_kcal_per_mol": 0.9}
{"c2_c3_c4_c5_angle_degrees": 45, "energy_kcal_per_mol": 1.7}
{"c2_c3_c4_c5_angle_degrees": 60, "energy_kcal_per_mol": 2.2}
{"c2_c3_c4_c5_angle_degrees": 75, "energy_kcal_per_mol": 2.1}
{"c2_c3_c4_c5_angle_degrees": 90, "energy_kcal_per_mol": 1.5}
{"c2_c3_c4_c5_angle_degrees": 105, "energy_kcal_per_mol": 1.0}
{"c2_c3_c4_c5_angle_degrees": 120, "energy_kcal_per_mol": 0.9}
{"c2_c3_c4_c5_angle_degrees": 135, "energy_kcal_per_mol": 1.2}
{"c2_c3_c4_c5_angle_degrees": 150, "energy_kcal_per_mol": 1.9}
{"c2_c3_c4_c5_angle_degrees": 165, "energy_kcal_per_mol": 2.7}
{"c2_c3_c4_c5_angle_degrees": 180, "energy_kcal_per_mol": 3.1}
{"c2_c3_c4_c5_angle_degrees": 195, "energy_kcal_per_mol": 2.7}
{"c2_c3_c4_c5_angle_degrees": 210, "energy_kcal_per_mol": 1.9}
{"c2_c3_c4_c5_angle_degrees": 225, "energy_kcal_per_mol": 1.2}
{"c2_c3_c4_c5_angle_degrees": 240, "energy_kcal_per_mol": 0.9}
{"c2_c3_c4_c5_angle_degrees": 255, "energy_kcal_per_mol": 1.0}
{"c2_c3_c4_c5_angle_degrees": 270, "energy_kcal_per_mol": 1.5}
{"c2_c3_c4_c5_angle_degrees": 285, "energy_kcal_per_mol": 2.1}
{"c2_c3_c4_c5_angle_degrees": 300, "energy_kcal_per_mol": 2.2}
{"c2_c3_c4_c5_angle_degrees": 315, "energy_kcal_per_mol": 1.7}
{"c2_c3_c4_c5_angle_degrees": 330, "energy_kcal_per_mol": 0.9}
{"c2_c3_c4_c5_angle_degrees": 345, "energy_kcal_per_mol": 0.2}

## C[C@@H](C=O)CF

{"c1_c2_c5_f6_angle_degrees": 0, "energy_kcal_per_mol": 5.2}
{"c1_c2_c5_f6_angle_degrees": 15, "energy_kcal_per_mol": 4.8}
{"c1_c2_c5_f6_angle_degrees": 30, "energy_kcal_per_mol": 3.3}
{"c1_c2_c5_f6_angle_degrees": 45, "energy_kcal_per_mol": 1.6}
{"c1_c2_c5_f6_angle_degrees": 60, "energy_kcal_per_mol": 0.6}
{"c1_c2_c5_f6_angle_degrees": 75, "energy_kcal_per_mol": 0.6}
{"c1_c2_c5_f6_angle_degrees": 90, "energy_kcal_per_mol": 1.5}
{"c1_c2_c5_f6_angle_degrees": 105, "energy_kcal_per_mol": 2.5}
{"c1_c2_c5_f6_angle_degrees": 120, "energy_kcal_per_mol": 2.9}
{"c1_c2_c5_f6_angle_degrees": 135, "energy_kcal_per_mol": 2.3}
{"c1_c2_c5_f6_angle_degrees": 150, "energy_kcal_per_mol": 1.2}
{"c1_c2_c5_f6_angle_degrees": 165, "energy_kcal_per_mol": 0.3}
{"c1_c2_c5_f6_angle_degrees": 180, "energy_kcal_per_mol": 0.2}
{"c1_c2_c5_f6_angle_degrees": 195, "energy_kcal_per_mol": 1.0}
{"c1_c2_c5_f6_angle_degrees": 210, "energy_kcal_per_mol": 2.5}
{"c1_c2_c5_f6_angle_degrees": 225, "energy_kcal_per_mol": 3.9}
{"c1_c2_c5_f6_angle_degrees": 240, "energy_kcal_per_mol": 4.3}
{"c1_c2_c5_f6_angle_degrees": 255, "energy_kcal_per_mol": 3.4}
{"c1_c2_c5_f6_angle_degrees": 270, "energy_kcal_per_mol": 1.8}
{"c1_c2_c5_f6_angle_degrees": 285, "energy_kcal_per_mol": 0.4}
{"c1_c2_c5_f6_angle_degrees": 300, "energy_kcal_per_mol": 0.0}
{"c1_c2_c5_f6_angle_degrees": 315, "energy_kcal_per_mol": 0.7}
{"c1_c2_c5_f6_angle_degrees": 330, "energy_kcal_per_mol": 2.4}
{"c1_c2_c5_f6_angle_degrees": 345, "energy_kcal_per_mol": 4.2}

## CC(C)[C@@H]1C=CCC[C@@H]1S

{"c1_c2_c4_c5_angle_degrees": 0, "energy_kcal_per_mol": 10.5}
{"c1_c2_c4_c5_angle_degrees": 15, "energy_kcal_per_mol": 9.5}
{"c1_c2_c4_c5_angle_degrees": 30, "energy_kcal_per_mol": 7.8}
{"c1_c2_c4_c5_angle_degrees": 45, "energy_kcal_per_mol": 5.9}
{"c1_c2_c4_c5_angle_degrees": 60, "energy_kcal_per_mol": 3.6}
{"c1_c2_c4_c5_angle_degrees": 75, "energy_kcal_per_mol": 2.5}
{"c1_c2_c4_c5_angle_degrees": 90, "energy_kcal_per_mol": 3.1}
{"c1_c2_c4_c5_angle_degrees": 105, "energy_kcal_per_mol": 5.1}
{"c1_c2_c4_c5_angle_degrees": 120, "energy_kcal_per_mol": 7.0}
{"c1_c2_c4_c5_angle_degrees": 135, "energy_kcal_per_mol": 6.5}
{"c1_c2_c4_c5_angle_degrees": 150, "energy_kcal_per_mol": 5.0}
{"c1_c2_c4_c5_angle_degrees": 165, "energy_kcal_per_mol": 3.9}
{"c1_c2_c4_c5_angle_degrees": 180, "energy_kcal_per_mol": 3.4}
{"c1_c2_c4_c5_angle_degrees": 195, "energy_kcal_per_mol": 2.9}
{"c1_c2_c4_c5_angle_degrees": 210, "energy_kcal_per_mol": 2.1}
{"c1_c2_c4_c5_angle_degrees": 225, "energy_kcal_per_mol": 1.6}
{"c1_c2_c4_c5_angle_degrees": 240, "energy_kcal_per_mol": 1.6}
{"c1_c2_c4_c5_angle_degrees": 255, "energy_kcal_per_mol": 1.5}
{"c1_c2_c4_c5_angle_degrees": 270, "energy_kcal_per_mol": 1.2}
{"c1_c2_c4_c5_angle_degrees": 285, "energy_kcal_per_mol": 0.7}
{"c1_c2_c4_c5_angle_degrees": 300, "energy_kcal_per_mol": 0.0}
{"c1_c2_c4_c5_angle_degrees": 315, "energy_kcal_per_mol": 0.7}
{"c1_c2_c4_c5_angle_degrees": 330, "energy_kcal_per_mol": 3.3}
{"c1_c2_c4_c5_angle_degrees": 345, "energy_kcal_per_mol": 7.1}